Bond lengths and angles, calculated (gas phase, atoms numbered as in the SMILES, hydrogens last):

CCC(=O)C(=O)C(=O)O:

| bond | length (Å) |
| --- | --- |
| C1-C2 | 1.517 |
| C2-C3 | 1.498 |
| C3=O4 | 1.209 |
| C3-C5 | 1.531 |
| C5=O6 | 1.204 |
| C5-C7 | 1.526 |
| C7=O8 | 1.198 |
| C7-O9 | 1.334 |

| angle | value (degrees) |
| --- | --- |
| C1-C2-C3 | 112.6 |
| C2-C3-O4 | 125.6 |
| C2-C3-C5 | 116.9 |
| O4-C3-C5 | 117.5 |
| C3-C5-O6 | 123.2 |
| C3-C5-C7 | 114.9 |
| O6-C5-C7 | 121.8 |
| C5-C7-O8 | 121.7 |
| C5-C7-O9 | 112.3 |
| O8-C7-O9 | 125.9 |

CCC(=O)C(=O)C(=O)OC:

| bond | length (Å) |
| --- | --- |
| C1-C2 | 1.517 |
| C2-C3 | 1.498 |
| C3=O4 | 1.209 |
| C3-C5 | 1.531 |
| C5=O6 | 1.205 |
| C5-C7 | 1.524 |
| C7=O8 | 1.201 |
| C7-O9 | 1.326 |
| O9-C10 | 1.439 |

| angle | value (degrees) |
| --- | --- |
| C1-C2-C3 | 112.6 |
| C2-C3-O4 | 125.4 |
| C2-C3-C5 | 116.9 |
| O4-C3-C5 | 117.6 |
| C3-C5-O6 | 122.9 |
| C3-C5-C7 | 114.8 |
| O6-C5-C7 | 122.2 |
| C5-C7-O8 | 121.5 |
| C5-C7-O9 | 112.0 |
| O8-C7-O9 | 126.5 |
| C7-O9-C10 | 114.3 |

CCC(=O)C(=O)C(F)F:

| bond | length (Å) |
| --- | --- |
| C1-C2 | 1.516 |
| C2-C3 | 1.498 |
| C3=O4 | 1.211 |
| C3-C5 | 1.531 |
| C5=O6 | 1.202 |
| C5-C7 | 1.534 |
| C7-F8 | 1.341 |
| C7-F9 | 1.359 |

| angle | value (degrees) |
| --- | --- |
| C1-C2-C3 | 112.7 |
| C2-C3-O4 | 125.2 |
| C2-C3-C5 | 117.0 |
| O4-C3-C5 | 117.8 |
| C3-C5-O6 | 122.5 |
| C3-C5-C7 | 115.0 |
| O6-C5-C7 | 122.5 |
| C5-C7-F8 | 109.7 |
| C5-C7-F9 | 106.8 |
| F8-C7-F9 | 108.4 |

CCC(=O)C(=O)C1CC1:

| bond | length (Å) |
| --- | --- |
| C1-C2 | 1.516 |
| C2-C3 | 1.502 |
| C3=O4 | 1.210 |
| C3-C5 | 1.539 |
| C5=O6 | 1.215 |
| C5-C7 | 1.473 |
| C7-C8 | 1.517 |
| C8-C9 | 1.482 |
| C9-C7 | 1.517 |

| angle | value (degrees) |
| --- | --- |
| C1-C2-C3 | 112.6 |
| C2-C3-O4 | 124.1 |
| C2-C3-C5 | 116.3 |
| O4-C3-C5 | 119.7 |
| C3-C5-O6 | 119.1 |
| C3-C5-C7 | 117.1 |
| O6-C5-C7 | 123.8 |
| C5-C7-C8 | 116.2 |
| C5-C7-C9 | 116.1 |
| C8-C7-C9 | 58.5 |
| C7-C8-C9 | 60.7 |
| C8-C9-C7 | 60.7 |

CCC(=O)C(=O)C=O:

| bond | length (Å) |
| --- | --- |
| C1-C2 | 1.517 |
| C2-C3 | 1.499 |
| C3=O4 | 1.208 |
| C3-C5 | 1.528 |
| C5=O6 | 1.208 |
| C5-C7 | 1.523 |
| C7=O8 | 1.203 |

| angle | value (degrees) |
| --- | --- |
| C1-C2-C3 | 112.8 |
| C2-C3-O4 | 125.5 |
| C2-C3-C5 | 117.6 |
| O4-C3-C5 | 116.8 |
| C3-C5-O6 | 122.4 |
| C3-C5-C7 | 117.8 |
| O6-C5-C7 | 119.9 |
| C5-C7-O8 | 121.3 |

CCC(=O)C(=O)CN:

| bond | length (Å) |
| --- | --- |
| C1-C2 | 1.516 |
| C2-C3 | 1.502 |
| C3=O4 | 1.211 |
| C3-C5 | 1.536 |
| C5=O6 | 1.210 |
| C5-C7 | 1.514 |
| C7-N8 | 1.446 |

| angle | value (degrees) |
| --- | --- |
| C1-C2-C3 | 112.7 |
| C2-C3-O4 | 124.3 |
| C2-C3-C5 | 116.9 |
| O4-C3-C5 | 118.8 |
| C3-C5-O6 | 119.9 |
| C3-C5-C7 | 116.7 |
| O6-C5-C7 | 123.4 |
| C5-C7-N8 | 115.2 |